Bonds broken and formed (calculated, isolated molecules, 298.15 K, bond dissociation enthalpies in kJ/mol, from a machine-learned potential, ±2 kJ/mol)

N#Cc1cccc(CCS)c1 + chloromethane, CCl -> CCc1cccc(C#N)c1 + SCCl; broken C-C in N#Cc1cccc(CCS)c1 302.1, C-Cl in chloromethane, CCl 349.7; formed C-C in CCc1cccc(C#N)c1 326.8, C-Cl in SCCl 318.0; ΔH 651.8 - 644.8 = 7.0 kJ/mol